# Computed bond lengths and angles (isolated molecules, atoms numbered as in the SMILES, hydrogens last)

## CN(C)[C@@H]1SC[C@@](OC(=O)c2cnsc2)(OC(F)(F)F)[C@@H]1C(F)F

bond: length (Å)
- C1-N2: 1.458
- N2-C3: 1.460
- N2-C4: 1.453
- C4-S5: 1.831
- S5-C6: 1.817
- C6-C7: 1.528
- C7-O8: 1.408
- O8-C9: 1.362
- C9=O10: 1.200
- C9-C11: 1.468
- C11:C12: 1.419
- C12:N13: 1.316
- N13:S14: 1.648
- S14:C15: 1.689
- C7-O16: 1.434
- O16-C17: 1.348
- C17-F18: 1.341
- C17-F19: 1.330
- C17-F20: 1.319
- C7-C21: 1.532
- C21-C22: 1.528
- C22-F23: 1.365
- C22-F24: 1.356
- C21-C4: 1.534
- C15:C11: 1.375
- C1-H25: 1.088
- C1-H26: 1.088
- C1-H27: 1.100
- C3-H28: 1.088
- C3-H29: 1.099
- C3-H30: 1.089
- C4-H31: 1.098
- C6-H32: 1.083
- C6-H33: 1.085
- C12-H34: 1.080
- C15-H35: 1.078
- C21-H36: 1.088
- C22-H37: 1.086

angle: value (degrees)
- C1-N2-C3: 109.1
- C1-N2-C4: 110.7
- C3-N2-C4: 109.6
- N2-C4-S5: 111.8
- N2-C4-C21: 113.2
- S5-C4-C21: 105.4
- C4-S5-C6: 94.4
- S5-C6-C7: 107.2
- C6-C7-O8: 114.7
- C6-C7-O16: 104.3
- C6-C7-C21: 108.6
- O8-C7-O16: 110.4
- O8-C7-C21: 106.9
- O16-C7-C21: 111.9

## CN(C)[C@@H]1SC[C@@](OC(=O)c2cnsc2)(OC(F)(F)F)[C@H]1C(F)F

bond: length (Å)
- C1-N2: 1.453
- N2-C3: 1.454
- N2-C4: 1.432
- C4-S5: 1.878
- S5-C6: 1.800
- C6-C7: 1.520
- C7-O8: 1.420
- O8-C9: 1.358
- C9=O10: 1.203
- C9-C11: 1.469
- C11:C12: 1.420
- C12:N13: 1.316
- N13:S14: 1.648
- S14:C15: 1.689
- C7-O16: 1.423
- O16-C17: 1.350
- C17-F18: 1.332
- C17-F19: 1.334
- C17-F20: 1.318
- C7-C21: 1.539
- C21-C22: 1.517
- C22-F23: 1.356
- C22-F24: 1.364
- C21-C4: 1.542
- C15:C11: 1.375
- C1-H25: 1.088
- C1-H26: 1.097
- C1-H27: 1.088
- C3-H28: 1.099
- C3-H29: 1.088
- C3-H30: 1.089
- C4-H31: 1.087
- C6-H32: 1.087
- C6-H33: 1.086
- C12-H34: 1.080
- C15-H35: 1.077
- C21-H36: 1.086
- C22-H37: 1.085

angle: value (degrees)
- C1-N2-C3: 111.1
- C1-N2-C4: 115.8
- C3-N2-C4: 111.0
- N2-C4-S5: 114.2
- N2-C4-C21: 113.7
- S5-C4-C21: 107.1
- C4-S5-C6: 92.5
- S5-C6-C7: 105.3
- C6-C7-O8: 105.2
- C6-C7-O16: 114.2
- C6-C7-C21: 107.9
- O8-C7-O16: 110.4
- O8-C7-C21: 111.6
- O16-C7-C21: 107.5

## CN(C)[C@@H]1SC[C@](OC(=O)c2cnsc2)(OC(F)(F)F)[C@@H]1C(F)F

bond: length (Å)
- C1-N2: 1.458
- N2-C3: 1.457
- N2-C4: 1.435
- C4-S5: 1.873
- S5-C6: 1.812
- C6-C7: 1.525
- C7-O8: 1.422
- O8-C9: 1.354
- C9=O10: 1.204
- C9-C11: 1.467
- C11:C12: 1.419
- C12:N13: 1.315
- N13:S14: 1.648
- S14:C15: 1.688
- C7-O16: 1.418
- O16-C17: 1.348
- C17-F18: 1.322
- C17-F19: 1.334
- C17-F20: 1.333
- C7-C21: 1.531
- C21-C22: 1.517
- C22-F23: 1.366
- C22-F24: 1.351
- C21-C4: 1.541
- C15:C11: 1.375
- C1-H25: 1.096
- C1-H26: 1.088
- C1-H27: 1.081
- C3-H28: 1.099
- C3-H29: 1.088
- C3-H30: 1.089
- C4-H31: 1.088
- C6-H32: 1.084
- C6-H33: 1.086
- C12-H34: 1.080
- C15-H35: 1.078
- C21-H36: 1.091
- C22-H37: 1.088

angle: value (degrees)
- C1-N2-C3: 109.8
- C1-N2-C4: 117.5
- C3-N2-C4: 110.3
- N2-C4-S5: 115.9
- N2-C4-C21: 117.5
- S5-C4-C21: 104.7
- C4-S5-C6: 94.8
- S5-C6-C7: 106.2
- C6-C7-O8: 113.7
- C6-C7-O16: 110.9
- C6-C7-C21: 105.8
- O8-C7-O16: 104.8
- O8-C7-C21: 113.4
- O16-C7-C21: 108.3

## CN(C)[C@@H]1SC[C@](OC(=O)c2cnsc2)(OC(F)(F)F)[C@H]1C(F)F

bond: length (Å)
- C1-N2: 1.454
- N2-C3: 1.454
- N2-C4: 1.436
- C4-S5: 1.866
- S5-C6: 1.801
- C6-C7: 1.529
- C7-O8: 1.415
- O8-C9: 1.363
- C9=O10: 1.200
- C9-C11: 1.469
- C11:C12: 1.420
- C12:N13: 1.315
- N13:S14: 1.647
- S14:C15: 1.690
- C7-O16: 1.430
- O16-C17: 1.341
- C17-F18: 1.331
- C17-F19: 1.345
- C17-F20: 1.318
- C7-C21: 1.538
- C21-C22: 1.515
- C22-F23: 1.353
- C22-F24: 1.357
- C21-C4: 1.541
- C15:C11: 1.374
- C1-H25: 1.088
- C1-H26: 1.098
- C1-H27: 1.088
- C3-H28: 1.099
- C3-H29: 1.089
- C3-H30: 1.088
- C4-H31: 1.089
- C6-H32: 1.087
- C6-H33: 1.083
- C12-H34: 1.080
- C15-H35: 1.077
- C21-H36: 1.089
- C22-H37: 1.088

angle: value (degrees)
- C1-N2-C3: 110.3
- C1-N2-C4: 114.8
- C3-N2-C4: 111.2
- N2-C4-S5: 116.2
- N2-C4-C21: 112.3
- S5-C4-C21: 106.4
- C4-S5-C6: 91.8
- S5-C6-C7: 103.9
- C6-C7-O8: 112.4
- C6-C7-O16: 116.7
- C6-C7-C21: 106.4
- O8-C7-O16: 104.0
- O8-C7-C21: 106.3
- O16-C7-C21: 110.5